# Computed tautomeric equilibria (gas phase, 298.15 K, from a machine-learned potential, ±0.6 kcal/mol)

tautomer A: tautomer B; ΔH (A to B) (kcal/mol); ΔG (A to B) (kcal/mol)
C=C(O)COP(=O)(O)OP(=O)(O)O: CC(=O)COP(=O)(O)OP(=O)(O)O; -17.8; -17.8
CC(O)=COP(=O)(O)OP(=O)(O)O: CC(=O)COP(=O)(O)OP(=O)(O)O; -16.7; -15.8